**Reaction enthalpies from bond strengths (calculated, isolated molecules, 298.15 K, bond dissociation enthalpies in kJ/mol, ±2 kJ/mol)**

COCCC(=O)NCC(=O)O + Br -> O=C(O)CNBr + COCCC=O
Broken: N-C in COCCC(=O)NCC(=O)O 414.9, Br-H in Br 364.7
Formed: N-Br in O=C(O)CNBr 205.4, C-H in COCCC=O 374.8
ΔH = 779.6 - 580.2 = 199.4 kJ/mol